**Bonds broken and formed (computed, gas phase, 298.15 K, bond dissociation enthalpies in kJ/mol, machine-learned potential, ±2 kJ/mol)**

FCC#CCC(F)F + C → CCC(F)F + C#CCF: ΔH 20.0 kJ/mol
  broken: C-C in FCC#CCC(F)F 529.2, C-H in C 438.0
  formed: C-C in CCC(F)F 387.5, C-H in C#CCF 559.7